## Proton affinities (computed, gas phase, 298.15 K, ±0.5 kcal/mol)

### CSCCCC[N+](=O)[O-]

ion formed	atom	proton affinity (kcal/mol)
C[SH+]CCCC[N+](=O)[O-]	S	199.3

### C=CC(SC)SC=CF

ion formed	atom	proton affinity (kcal/mol)
C=CC(SC=CF)[SH+]C	S	201.9
C=CC(SC)[SH+]C=CF	S	199.3

### C=C(C)CC(C=O)=NC

ion formed	atom	proton affinity (kcal/mol)
C=C(C)CC(C=O)=[NH+]C	N	219.7
C=C(C)CC(C=[OH+])=NC	O	198.4

### CCC(=N)O

ion formed	atom	proton affinity (kcal/mol)
CCC(=[NH2+])O	N	220.9
CCC(=N)[OH2+]	O	175.9

### O=C1CC(C(=O)O)CN1

ion formed	atom	proton affinity (kcal/mol)
O=C(O)C1CNC(=[OH+])C1	O	211.4
O=C1CC(C(O)=[OH+])CN1	O	193.4

### CC(C)(O)CO

ion formed	atom	proton affinity (kcal/mol)
CC(C)([OH2+])CO	O	198.1
CC(C)(O)C[OH2+]	O	196.2